**Reaction thermochemistry (computed, isolated molecules, 298.15 K, ±1.2 kcal/mol)**

reaction	heat of reaction (kcal/mol)
CS(=O)(=O)C1(C(O)c2ccncc2)CN(B(O)O)Cc2c[nH]nc21 + chlorine, ClCl = CS(=O)(=O)C1(C(O)c2ccncc2Cl)CN(B(O)O)Cc2c[nH]nc21 + hydrogen chloride, Cl	-30.0
CS(=O)(=O)C1(C(O)c2ccncc2)CN(B(O)O)Cc2c[nH]nc21 + chlorine, ClCl = CS(=O)(=O)C1(C(O)c2ccnc(Cl)c2)CN(B(O)O)Cc2c[nH]nc21 + hydrogen chloride, Cl	-28.0